# Isomers (computed, gas phase, 298.15 K)

## C8H8F2N2O (±0.6 kcal/mol)

isomer: relative enthalpy (kcal/mol)
O=C(Nc1ccccc1)NC(F)F: 0.0
O=C(NCF)Nc1ccc(F)cc1: 8.5
O=C(CC(F)F)Nc1ccncc1: 11.3
N#C[C@@](N)(Cc1ccco1)C(F)F: 41.3
O/N=C(\CC(F)F)c1ccncc1: 55.5
O/N=C(\Cc1ccncc1)C(F)F: 59.6
C=Cc1cn(C(F)F)cc1/C=N\O: 73.6
O=N[C@@H](Cc1ccncc1)C(F)F: 76.7

## C15H17N5O3S (±0.3 kcal/mol)

C#Cc1cccnc1[C@@H](N1CNC[C@@H]1NC)S(=O)(=O)c1ncco1: 0.0
C#Cc1cccnc1[C@@H](N1CNC[C@H]1NC)S(=O)(=O)c1ncco1: 0.8

## C18H30N2O2S2 (±0.3 kcal/mol)

C[C@@H]1O[C@@H]2[C@@H](C[C@@H]3CCCN[C@@H]32)C[C@H](NC(=O)[C@H]2CCCCS2)S1: 0.0
C[C@@H]1O[C@@H]2[C@@H](C[C@H]3CCCN[C@H]32)C[C@@H](NC(=O)[C@H]2CCCCS2)S1: 1.1
C[C@@H]1O[C@@H]2[C@H](C[C@@H]3CCCN[C@@H]32)C[C@@H](NC(=O)[C@@H]2CCCCS2)S1: 1.5
C[C@@H]1O[C@@H]2[C@@H](C[C@H]3CCCN[C@H]32)C[C@H](NC(=O)[C@@H]2CCCCS2)S1: 6.7

## C11H21N3O2 (±0.3 kcal/mol)

CN[C@@H]1NC[C@@H](C(=O)OC)[C@@H]2CCNC[C@@H]12: 0.0
CN[C@@H]1NC[C@@H](C(=O)OC)[C@H]2CCNC[C@@H]12: 1.3
CN[C@@H]1NC[C@@H](C(=O)OC)[C@@H]2CCNC[C@H]12: 7.0
CN[C@@H]1NC[C@@H](C(=O)OC)[C@H]2CCNC[C@H]12: 8.9